Conformers, calculated (gas phase, atoms numbered as in the SMILES, hydrogens last, from a machine-learned potential, ±0.4 kJ/mol)

**C#CC/C=N\OC(=O)CCC#N**

conformer: shape | energy above the lowest (kJ/mol)
1: C2-C3-C4-N5 179°; C4-N5-O6-C7 -178°; N5-O6-C7-O8 -177°; O6-C7-C9-C10 174°; C7-C9-C10-C11 -73° | 0.00
2: C2-C3-C4-N5 179°; C4-N5-O6-C7 180°; N5-O6-C7-O8 177°; O6-C7-C9-C10 -175°; C7-C9-C10-C11 72° | 0.00
3: C2-C3-C4-N5 -107°; C4-N5-O6-C7 179°; N5-O6-C7-O8 1°; O6-C7-C9-C10 179°; C7-C9-C10-C11 180° | 3.95
4: C2-C3-C4-N5 96°; C4-N5-O6-C7 156°; N5-O6-C7-O8 -4°; O6-C7-C9-C10 97°; C7-C9-C10-C11 -64° | 5.85

**Cc1cccc(C(=O)NCBr)c1**

1: C5-C6-C7-O8 152°; C6-C7-N9-C10 170°; C7-N9-C10-Br11 -92° | 0.00
2: C5-C6-C7-O8 -26°; C6-C7-N9-C10 170°; C7-N9-C10-Br11 -92° | 0.68
3: C5-C6-C7-O8 -134°; C6-C7-N9-C10 35°; C7-N9-C10-Br11 73° | 13.49
4: C5-C6-C7-O8 -135°; C6-C7-N9-C10 9°; C7-N9-C10-Br11 -107° | 13.75
5: C5-C6-C7-O8 43°; C6-C7-N9-C10 35°; C7-N9-C10-Br11 73° | 14.05

**O=CCOc1cccc(Cc2ccccc2)c1**

1: O1-C2-C3-O4 165°; C2-C3-O4-C5 -71°; C3-O4-C5-C6 -180°; C8-C9-C10-C11 127°; C9-C10-C11-C12 104° | 0.00
2: O1-C2-C3-O4 165°; C2-C3-O4-C5 -71°; C3-O4-C5-C6 180°; C8-C9-C10-C11 115°; C9-C10-C11-C12 103° | 0.63
3: O1-C2-C3-O4 -178°; C2-C3-O4-C5 -178°; C3-O4-C5-C6 180°; C8-C9-C10-C11 133°; C9-C10-C11-C12 -64° | 0.71
4: O1-C2-C3-O4 178°; C2-C3-O4-C5 180°; C3-O4-C5-C6 -179°; C8-C9-C10-C11 122°; C9-C10-C11-C12 118° | 0.91
5: O1-C2-C3-O4 167°; C2-C3-O4-C5 -72°; C3-O4-C5-C6 1°; C8-C9-C10-C11 59°; C9-C10-C11-C12 63° | 2.23

**CCC(=O)c1cc(CN)cc2cccc(C(=O)OC)c12**

1: C1-C2-C3-O4 -5°; C2-C3-C5-C6 54°; C6-C7-C8-N9 47°; C7-C8-N9-H29 67°; C14-C15-C16-O17 -132° | 0.00
2: C1-C2-C3-O4 -4°; C2-C3-C5-C6 55°; C6-C7-C8-N9 161°; C7-C8-N9-H29 -69°; C14-C15-C16-O17 -134° | 1.42
3: C1-C2-C3-O4 4°; C2-C3-C5-C6 -55°; C6-C7-C8-N9 71°; C7-C8-N9-H29 -62°; C14-C15-C16-O17 133° | 2.02
4: C1-C2-C3-O4 135°; C2-C3-C5-C6 -45°; C6-C7-C8-N9 51°; C7-C8-N9-H29 -176°; C14-C15-C16-O17 130° | 4.40
5: C1-C2-C3-O4 5°; C2-C3-C5-C6 49°; C6-C7-C8-N9 46°; C7-C8-N9-H29 -175°; C14-C15-C16-O17 39° | 4.68

**CC#CC[C@@](N)(C#N)NC(C)=O**

1: C3-C4-C5-N6 177°; C4-C5-N6-H18 -178°; C4-C5-N9-C10 179°; C5-N9-C10-C11 170°; hydrogen bond N6-H···O12 2.21 Å | 0.00
2: C3-C4-C5-N6 65°; C4-C5-N6-H18 -59°; C4-C5-N9-C10 178°; C5-N9-C10-C11 -177°; hydrogen bond N6-H···O12 2.27 Å | 0.31
3: C3-C4-C5-N6 179°; C4-C5-N6-H18 175°; C4-C5-N9-C10 63°; C5-N9-C10-C11 -170°; hydrogen bond N6-H···O12 2.22 Å | 1.62
4: C3-C4-C5-N6 -60°; C4-C5-N6-H18 162°; C4-C5-N9-C10 -63°; C5-N9-C10-C11 175° | 4.25
5: C3-C4-C5-N6 -59°; C4-C5-N6-H18 176°; C4-C5-N9-C10 176°; C5-N9-C10-C11 -175°; hydrogen bond N6-H···O12 2.24 Å | 4.56

**CC(=O)N[C@@]1(/C=C/c2sc(B(O)OC(=O)O)cc2C=O)CCNC1**

1: C1-C2-N4-C5 173°; C2-N4-C5-C6 173°; N4-C5-C6-C7 -23°; C6-C7-C8-S9 -8°; S9-C10-B11-O12 180°; hydrogen bond O12-H···O15 1.89 Å; hydrogen bond N23-H···O3 2.23 Å | 0.00
2: C1-C2-N4-C5 -175°; C2-N4-C5-C6 -175°; N4-C5-C6-C7 23°; C6-C7-C8-S9 13°; S9-C10-B11-O12 0°; hydrogen bond O12-H···O15 1.88 Å | 2.46
3: C1-C2-N4-C5 -172°; C2-N4-C5-C6 -69°; N4-C5-C6-C7 110°; C6-C7-C8-S9 -15°; S9-C10-B11-O12 -179°; hydrogen bond O12-H···O15 1.89 Å | 3.38
4: C1-C2-N4-C5 170°; C2-N4-C5-C6 57°; N4-C5-C6-C7 -151°; C6-C7-C8-S9 141°; S9-C10-B11-O12 0°; hydrogen bond O12-H···O15 1.88 Å | 7.49
5: C1-C2-N4-C5 -180°; C2-N4-C5-C6 -62°; N4-C5-C6-C7 169°; C6-C7-C8-S9 -3°; S9-C10-B11-O12 -1°; hydrogen bond O12-H···O15 1.88 Å | 8.38